## Electron affinities of radicals, calculated (isolated molecules, 298.15 K, machine-learned potential, ±0.5 kcal/mol)

radical              anion                 electron affinity (kcal/mol)
[CH2]C(=O)ON1CCOCC1  [CH2-]C(=O)ON1CCOCC1  43.7